Molecules in contact, calculated (isolated molecules, best geometry found, against the relaxed molecules far apart, ±0.4 kJ/mol)

| pair | energy gained on contact (kJ/mol) |
| --- | --- |
| C#C/C=C/CBr with F | 22 |
| COCCO with CC(N)=O | 30 |
| O=C(O)CCO with CC(N)=O | 36 |
| O/N=C(/Cl)CS with N | 45 |